# Effects of one substituent, calculated (gas phase, 298.15 K, ±0.5 kcal/mol)

## Bond dissociation enthalpy

| substituent | molecule | product | bond dissociation enthalpy (kcal/mol) |
| --- | --- | --- | --- |
| tert-butyl | CC(C)(C)CNCO | CC(C)(C)C[NH] + [CH2]O | 83.7 |
| amino | NCNCO | [NH]CN + [CH2]O | 84.2 |
| carbamoyl | NC(=O)CNCO | [NH]CC(N)=O + [CH2]O | 84.7 |
| hydroxymethyl | OCCNCO | [NH]CCO + [CH2]O | 84.7 |
| methoxy | COCNCO | COC[NH] + [CH2]O | 88.5 |

| substituent | molecule | product | bond dissociation enthalpy (kcal/mol) |
| --- | --- | --- | --- |
| H | CCCNC(=O)NC | CCCN[C]=O + C[NH] | 93.3 |
| carbamoyl | CCCNC(=O)NCC(N)=O | CCCN[C]=O + [NH]CC(N)=O | 93.5 |
| mercapto | CCCNC(=O)NCS | CCCN[C]=O + [NH]CS | 94.6 |
| acetoxy | CCCNC(=O)NCOC(C)=O | CCCN[C]=O + CC(=O)OC[NH] | 96.9 |
| acetamido | CCCNC(=O)NCNC(C)=O | CCCN[C]=O + CC(=O)NC[NH] | 97.4 |

## Loss of water

| substituent | molecule | product | reaction enthalpy (kcal/mol) |
| --- | --- | --- | --- |
| methoxy | COCC(O)c1ccco1 | COC=Cc1ccco1 + O | 3.4 |
| ethynyl | C#CCC(O)c1ccco1 | C#CC=Cc1ccco1 + O | 3.7 |
| 4-pyridyl | OC(Cc1ccncc1)c1ccco1 | C(=Cc1ccco1)c1ccncc1 + O | 4.0 |
| carboxy | O=C(O)CC(O)c1ccco1 | O=C(O)C=Cc1ccco1 + O | 5.6 |
| methylthio | CSCC(O)c1ccco1 | CSC=Cc1ccco1 + O | 7.0 |